## Conformers of C=CO[C@@H](O)/C=C\SC, computed (gas phase, atoms numbered as in the SMILES, hydrogens last, ±0.004 eV)

conformer: shape | ΔE (eV)
1: C1-C2-O3-C4 -9°; C2-O3-C4-O5 72°; O3-C4-O5-H14 74°; O3-C4-C6-C7 165°; C6-C7-S8-C9 -154° | 0.000
2: C1-C2-O3-C4 -180°; C2-O3-C4-O5 65°; O3-C4-O5-H14 73°; O3-C4-C6-C7 168°; C6-C7-S8-C9 -157° | 0.015
3: C1-C2-O3-C4 2°; C2-O3-C4-O5 74°; O3-C4-O5-H14 -61°; O3-C4-C6-C7 75°; C6-C7-S8-C9 154° | 0.029
4: C1-C2-O3-C4 4°; C2-O3-C4-O5 162°; O3-C4-O5-H14 -58°; O3-C4-C6-C7 131°; C6-C7-S8-C9 -152° | 0.030